Acidities (computed, isolated molecules, 298.15 K, ±2 kJ/mol):

CC(=O)C=CP(C)C

ion formed,atom,deprotonation enthalpy (kJ/mol)
[CH2-]C(=O)C=CP(C)C,C,1505.9

CC(=O)C=C[Si](C)(C)C

ion formed,atom,deprotonation enthalpy (kJ/mol)
[CH2-]C(=O)C=C[Si](C)(C)C,C,1510.3

CC(=O)C=Cc1ccc(C#N)cc1

ion formed,atom,deprotonation enthalpy (kJ/mol)
[CH2-]C(=O)C=Cc1ccc(C#N)cc1,C,1470.4

CC(=O)C=Cc1ccc(Cl)cc1

ion formed,atom,deprotonation enthalpy (kJ/mol)
[CH2-]C(=O)C=Cc1ccc(Cl)cc1,C,1493.4

CC(=O)CC(=O)C=CCO

ion formed,atom,deprotonation enthalpy (kJ/mol)
CC(=O)[CH-]C(=O)C=CCO,C,1404.8
[CH2-]C(=O)CC(=O)C=CCO,C,1490.0
CC(=O)CC(=O)C=CC[O-],O,1509.6

CC(=O)CC(=O)C=CCc1ccccc1

ion formed,atom,deprotonation enthalpy (kJ/mol)
CC(=O)[CH-]C(=O)C=CCc1ccccc1,C,1414.4
[CH2-]C(=O)CC(=O)C=CCc1ccccc1,C,1497.8

CC(=O)CC=CC(=O)CN

ion formed,atom,deprotonation enthalpy (kJ/mol)
CC(=O)[CH-]C=CC(=O)CN,C,1390.6
CC(=O)CC=CC(=O)[CH-]N,C,1462.4
[CH2-]C(=O)CC=CC(=O)CN,C,1488.3
CC(=O)CC=CC(=O)C[NH-],N,1566.3